## Geometry, computed (isolated molecules, Å, at the energy minimum)

22
C9H10O3
O 0.5381 0.8510 0.3853
C -3.6408 1.1060 1.3897
C 3.0300 0.5363 -0.3729
H -3.9815 1.9728 1.9265
H -1.9673 -2.1771 -0.7023
H 5.1138 0.7798 -0.7682
C -2.3135 0.8197 0.9642
C -2.3608 -0.3901 0.3247
H 3.1017 0.6432 0.7084
H -5.4505 -0.1680 1.0780
C -0.1356 -1.2360 -0.5919
C -1.4584 -1.2915 -0.3406
H 2.7107 1.4937 -0.7817
H -1.4281 1.4088 1.0998
C -4.4046 0.0589 0.9842
H 4.2284 -0.0337 -2.0626
C 0.7944 -0.1612 -0.2254
C 4.3236 0.0623 -0.9832
H 4.6131 -0.9028 -0.5730
H 0.3122 -2.0623 -1.1234
O 2.0306 -0.4509 -0.6738
O -3.6558 -0.8591 0.3382

Structure: CCOC(=O)/C=C\c1ccco1

22
C9H10O2S
C -1.5451 0.6711 -1.1048
O 1.5204 1.4832 0.6200
H -0.7034 -2.0018 -0.1432
C 2.6107 0.9643 1.3988
H 4.3237 1.7851 2.3753
H -2.3522 -3.9786 -0.6846
C -1.6317 -1.8953 -0.6758
C 0.6255 0.5614 0.2139
C -3.6325 -2.5393 -1.6598
H 2.9187 2.8563 2.3679
H 3.8667 2.6325 0.8938
C -2.5232 -2.9526 -0.9705
H -2.1772 1.3879 -1.6193
H 3.1490 0.2297 0.8019
H 2.2051 0.4528 2.2702
C -2.0740 -0.6765 -1.1465
C 3.4811 2.1336 1.7805
C -0.4396 1.2174 -0.5569
O 0.7359 -0.6140 0.4766
H -0.3011 2.2814 -0.6815
H -4.4611 -3.1348 -2.0031
S -3.5958 -0.8637 -1.9529

Structure: CCOC(=O)/C=C\c1cccs1

24
C10H11NO2
H 1.8424 3.3104 -1.8852
C -4.3396 -1.7602 0.5616
C 0.2834 -1.3644 0.1608
H -3.2777 0.0423 1.1259
C 1.5691 1.3604 -1.0393
O -2.0150 -1.3701 0.3115
H 0.1216 -2.4147 0.3564
C -3.2898 -0.7042 0.3337
H 4.9098 2.1587 0.5829
H 3.8522 -0.0337 1.0152
H -3.4286 -0.1837 -0.6126
C -0.9572 -0.5604 0.1241
C 2.1244 0.3931 -0.2033
N 3.4284 2.8474 -0.6655
H -4.1641 -2.2811 1.5004
H 2.3058 -1.7013 0.2037
H -4.3349 -2.4896 -0.2456
H -5.3234 -1.2961 0.6023
C 3.9580 1.9150 0.1294
C 3.3615 0.6868 0.3747
O -1.0566 0.6329 -0.0236
H 0.6224 1.1976 -1.5255
C 1.5513 -0.9362 0.0532
C 2.2568 2.5511 -1.2352

Structure: CCOC(=O)/C=C\c1ccncc1